Bond dissociation enthalpies of O=C(Nc1cccnc1)C1CCC2CCCC2C1, calculated (gas phase, 298.15 K, machine-learned potential, ±0.7 kcal/mol):

bond,radicals formed,bond dissociation enthalpy (kcal/mol)
C-N,O=[C]C1CCC2CCCC2C1 + [NH]c1cccnc1,84.0
C-C,O=[C]Nc1cccnc1 + [CH]1CCC2CCCC2C1,87.4
C-H,O=C(Nc1cccnc1)[C]1CCC2CCCC2C1 + [H],92.0
C-H,O=C(Nc1cccnc1)C1CCC2CCC[C]2C1 + [H],94.6
C-H,O=C(Nc1cccnc1)C1CC[C]2CCCC2C1 + [H],94.9
C-H,O=C(Nc1cccnc1)C1CCC2[CH]CCC2C1 + [H],96.9
N-H,O=C([N]c1cccnc1)C1CCC2CCCC2C1 + [H],97.0
C-H,O=C(Nc1cccnc1)C1CCC2C[CH]CC2C1 + [H],97.5
C-H,O=C(Nc1cccnc1)C1CCC2CC[CH]C2C1 + [H],98.2
C-H,O=C(Nc1cccnc1)C1[CH]C2CCCC2CC1 + [H],98.4
C-H,O=C(Nc1cccnc1)C1[CH]CC2CCCC2C1 + [H],98.9
C-H,O=C(Nc1cccnc1)C1C[CH]C2CCCC2C1 + [H],99.7
C-H,O=C(Nc1[c]nccc1)C1CCC2CCCC2C1 + [H],105.8
C-H,O=C(Nc1cc[c]nc1)C1CCC2CCCC2C1 + [H],108.5
C-N,[NH]C(=O)C1CCC2CCCC2C1 + [c]1cccnc1,110.4
C-H,O=C(Nc1[c]ccnc1)C1CCC2CCCC2C1 + [H],113.0
C-H,O=C(Nc1c[c]cnc1)C1CCC2CCCC2C1 + [H],113.0